Geometry and vibrations of C/N=C(\COC)S(C)(=O)=O, C5H11NO3S, calculated (isolated molecules, Å, at the energy minimum)

21
C/N=C(\COC)S(C)(=O)=O
H -0.296 -2.078 -1.067
H 2.310 -0.885 1.276
C -0.326 -0.326 0.156
C 1.585 0.418 -1.989
S -1.653 0.870 0.109
H -2.620 2.167 1.726
O -1.210 1.952 -0.725
H 2.617 0.393 -2.325
N 0.280 -0.471 1.253
H 0.939 0.752 -2.803
H 1.486 1.121 -1.159
H -0.877 1.920 2.068
H -0.765 -0.607 -1.928
O -2.843 0.151 -0.248
C -1.805 1.447 1.765
H -2.051 0.613 2.413
C 1.370 -1.431 1.348
H 1.325 -1.894 2.330
C -0.081 -1.015 -1.178
H 1.360 -2.193 0.570
O 1.256 -0.904 -1.593

Vibrational wavenumbers, cm⁻¹: 42, 54, 94, 109, 147, 183, 188, 199, 237, 292, 301, 336, 356, 366, 430, 506, 539, 589, 764, 816, 936, 947, 974, 978, 1052, 1091, 1129, 1155, 1170, 1184, 1200, 1236, 1321, 1352, 1361, 1404, 1440, 1450, 1457, 1478, 1484, 1496, 1502, 1509, 1513, 1722, 3017, 3033, 3045, 3071, 3081, 3102, 3122, 3138, 3154, 3176, 3198
Zero-point energy: 4.601 eV
Entropy at 298.15 K (vibrations below 60 cm^-1 counted as 60): 454.6 J/(mol K)
Rotational constants (GHz): 1.660, 0.911, 0.737